# Conformers (computed, isolated molecules, atoms numbered as in the SMILES, hydrogens last, ±0.004 eV)

## COCOCc1ccncc1

conformer: shape, energy above the lowest (eV)
- 1: C1-O2-C3-O4 -67°; O2-C3-O4-C5 -66°; C3-O4-C5-C6 -179°; O4-C5-C6-C7 7°, 0.000
- 2: C1-O2-C3-O4 67°; O2-C3-O4-C5 65°; C3-O4-C5-C6 70°; O4-C5-C6-C7 47°, 0.001
- 3: C1-O2-C3-O4 -66°; O2-C3-O4-C5 -64°; C3-O4-C5-C6 -173°; O4-C5-C6-C7 -171°, 0.001
- 4: C1-O2-C3-O4 -68°; O2-C3-O4-C5 -63°; C3-O4-C5-C6 94°; O4-C5-C6-C7 69°, 0.025
- 5: C1-O2-C3-O4 -174°; O2-C3-O4-C5 65°; C3-O4-C5-C6 67°; O4-C5-C6-C7 46°, 0.111

## COCOc1ccccc1

- 1: C1-O2-C3-O4 64°; O2-C3-O4-C5 74°; C3-O4-C5-C6 -12°, 0.000
- 2: C1-O2-C3-O4 68°; O2-C3-O4-C5 -178°; C3-O4-C5-C6 176°, 0.099
- 3: C1-O2-C3-O4 176°; O2-C3-O4-C5 80°; C3-O4-C5-C6 -18°, 0.140
- 4: C1-O2-C3-O4 -180°; O2-C3-O4-C5 -179°; C3-O4-C5-C6 180°, 0.236

## COCS(C)(=O)=O

- 1: C1-O2-C3-S4 -86°; O2-C3-S4-C5 -59°, 0.000
- 2: C1-O2-C3-S4 -170°; O2-C3-S4-C5 -54°, 0.104
- 3: C1-O2-C3-S4 70°; O2-C3-S4-C5 -93°, 0.170
- 4: C1-O2-C3-S4 74°; O2-C3-S4-C5 166°, 0.171
- 5: C1-O2-C3-S4 179°; O2-C3-S4-C5 180°, 0.273

## COC[S@@](C)=O

- 1: C1-O2-C3-S4 -84°; O2-C3-S4-C5 -52°, 0.000
- 2: C1-O2-C3-S4 83°; O2-C3-S4-C5 67°, 0.018
- 3: C1-O2-C3-S4 80°; O2-C3-S4-C5 174°, 0.034
- 4: C1-O2-C3-S4 175°; O2-C3-S4-C5 63°, 0.059
- 5: C1-O2-C3-S4 -76°; O2-C3-S4-C5 177°, 0.085

## COC[N+](=O)[O-]

- 1: C1-O2-C3-N4 -74°; O2-C3-N4-O5 92°, 0.000
- 2: C1-O2-C3-N4 180°; O2-C3-N4-O5 90°, 0.145

## COc1ccc(COCBr)cc1

- 1: C1-O2-C3-C4 -179°; C5-C6-C7-O8 68°; C6-C7-O8-C9 56°; C7-O8-C9-Br10 68°, 0.000
- 2: C1-O2-C3-C4 -179°; C5-C6-C7-O8 89°; C6-C7-O8-C9 -177°; C7-O8-C9-Br10 -73°, 0.065
- 3: C1-O2-C3-C4 1°; C5-C6-C7-O8 108°; C6-C7-O8-C9 -178°; C7-O8-C9-Br10 -72°, 0.066
- 4: C1-O2-C3-C4 -179°; C5-C6-C7-O8 149°; C6-C7-O8-C9 171°; C7-O8-C9-Br10 72°, 0.087
- 5: C1-O2-C3-C4 -1°; C5-C6-C7-O8 -120°; C6-C7-O8-C9 76°; C7-O8-C9-Br10 -86°, 0.136